# Computed proton affinities of COCC(=O)N=Cc1cccs1 (isolated molecules, 298.15 K, from a machine-learned potential, ±2 kJ/mol)

ion formed	atom	proton affinity (kJ/mol)
COCC(=O)[NH+]=Cc1cccs1	N	956
COCC(=[OH+])N=Cc1cccs1	O	914